Bond dissociation enthalpies, computed (gas phase, 298.15 K, some bonds left out, ±0.4 kcal/mol):

**C=CC=[O+][O-]**

bond  radicals formed         bond dissociation enthalpy (kcal/mol)
C-H   C=C[C]=[O+][O-] + [H]   109.9
C-H   [CH]=CC=[O+][O-] + [H]  107.6
C-H   C=[C]C=[O+][O-] + [H]   84.2

**CC=CC=N**

bond  radicals formed    bond dissociation enthalpy (kcal/mol)
C-H   C[C]=CC=N + [H]    108.6
C-H   CC=[C]C=N + [H]    106.8
C-C   [CH]=CC + [CH]=N   104.2
C-C   [CH3] + [CH]=CC=N  102.9
C-H   CC=C[C]=N + [H]    96.6
N-H   CC=CC=[N] + [H]    91.0
C-H   [CH2]C=CC=N + [H]  84.1

**CNCS**

bond  radicals formed  bond dissociation enthalpy (kcal/mol)
N-H   C[N]CS + [H]     95.7
C-H   [CH2]NCS + [H]   92.8
C-H   CN[CH]S + [H]    89.8
S-H   CNC[S] + [H]     87.0
C-N   [CH3] + [NH]CS   82.6
C-N   C[NH] + [CH2]S   78.3
C-S   [CH2]NC + [SH]   68.9

**Cc1ccc(C)[nH]1**

bond  radicals formed           bond dissociation enthalpy (kcal/mol)
C-H   Cc1[c]cc(C)[nH]1 + [H]    119.2
C-C   [CH3] + Cc1cc[c][nH]1     110.7
C-H   [CH2]c1ccc(C)[nH]1 + [H]  86.2

**c1cc2c(s1)CCCN2**

bond  radicals formed          bond dissociation enthalpy (kcal/mol)
C-H   [c]1cc2c(s1)CCCN2 + [H]  117.4
C-H   [c]1csc2c1NCCC2 + [H]    115.3
C-H   [CH]1CNc2ccsc2C1 + [H]   100.3
C-H   [CH]1CCc2sccc2N1 + [H]   90.7
N-H   c1cc2c(s1)CCC[N]2 + [H]  83.7
C-H   [CH]1CCNc2ccsc21 + [H]   82.7

**C1CC2SCNC2CN1**

bond  radicals formed         bond dissociation enthalpy (kcal/mol)
C-H   [CH]1CNCC2NCSC12 + [H]  99.6
N-H   C1CC2SCNC2C[N]1 + [H]   96.3
C-H   C1CC2SCN[C]2CN1 + [H]   95.7
N-H   C1CC2SC[N]C2CN1 + [H]   94.7
C-H   [CH]1CC2SCNC2CN1 + [H]  93.0
C-H   [CH]1NC2CNCCC2S1 + [H]  92.4
C-H   [CH]1NCCC2SCNC12 + [H]  92.0
C-H   C1C[C]2SCNC2CN1 + [H]   91.7

**CCCCCO**

bond  radicals formed    bond dissociation enthalpy (kcal/mol)
O-H   CCCCC[O] + [H]     104.4
C-H   [CH2]CCCCO + [H]   101.3
C-H   CCC[CH]CO + [H]    99.4
C-H   CC[CH]CCO + [H]    98.6
C-H   C[CH]CCCO + [H]    98.5
C-H   CCCC[CH]O + [H]    94.9
C-O   [CH2]CCCC + [OH]   93.8
C-C   [CH3] + [CH2]CCCO  89.4
C-C   [CH2]CC + [CH2]CO  88.9
C-C   [CH2]C + [CH2]CCO  88.4
C-C   [CH2]CCC + [CH2]O  86.0